Computed heats of reaction (isolated molecules, 298.15 K, ±0.7 kcal/mol)

| reaction | type | heat of reaction (kcal/mol) |
| --- | --- | --- |
| CC(=O)ONC(=S)NCCl + methane (C) = ethane (CC) + O=CONC(=S)NCCl | exchange of groups with methane | 12.0 |
| N#CC(O)(O)Cc1ccccc1 = N#CC(O)=Cc1ccccc1 + water (O) | loss of water | 11.0 |
| CSC1CN(O)CCO1 + hydrogen peroxide (OO) = CS(=O)C1CN(O)CCO1 + water (O) | oxidation of the sulfur atom with hydrogen peroxide | -50.0 |
| O=C(O)CC(=O)c1ccco1 + chlorine (ClCl) = O=C(O)CC(=O)c1occc1Cl + hydrogen chloride (Cl) | chlorination of the aromatic ring | -24.2 |
| C=CCCCCP(=O)(OC)OC + chlorine (ClCl) = C=CCCCCP(=O)(OC)OCCl + hydrogen chloride (Cl) | chlorination of a saturated carbon | -30.3 |
| CC(O)C(N)=O = C=CC(N)=O + water (O) | loss of water | 12.8 |